Calculated bonds broken and formed (isolated molecules, 298.15 K, bond dissociation enthalpies in kJ/mol, machine-learned potential, ±2 kJ/mol):

CCC(=O)CC(=O)O + ClCl (chlorine) → Cl (hydrogen chloride) + CC(Cl)C(=O)CC(=O)O: ΔH -118.6 kJ/mol
  broken: H-C in CCC(=O)CC(=O)O 379.1, Cl-Cl in ClCl (chlorine) 242.0
  formed: H-Cl in Cl (hydrogen chloride) 431.1, C-Cl in CC(Cl)C(=O)CC(=O)O 308.6